A relaxed molecule, computed positions (Å). Atoms in the order of the SMILES, hydrogens last

COc1ccc(-c2ncccc2S)cc1

26
COc1ccc(-c2ncccc2S)cc1
C -4.425 1.513 0.913
O -3.898 0.550 0.021
C -2.555 0.349 0.054
C -2.064 -0.618 -0.825
C -0.708 -0.884 -0.877
C 0.190 -0.201 -0.047
C 1.641 -0.503 -0.043
N 2.174 -0.716 1.169
C 3.467 -1.019 1.266
C 4.306 -1.123 0.165
C 3.778 -0.861 -1.087
C 2.428 -0.538 -1.210
S 1.863 -0.165 -2.839
C -0.317 0.739 0.843
C -1.678 1.029 0.894
H -4.005 2.501 0.720
H -5.494 1.532 0.732
H -4.236 1.234 1.950
H -2.764 -1.152 -1.452
H -0.342 -1.642 -1.555
H 3.841 -1.187 2.267
H 5.349 -1.379 0.288
H 4.406 -0.884 -1.967
H 0.708 0.407 -2.484
H 0.364 1.247 1.512
H -2.033 1.772 1.591